**Bond dissociation enthalpies of NCC1CCCC(c2ccccc2)O1, calculated (gas phase, 298.15 K, from a machine-learned potential, ±0.6 kcal/mol)**

bond,radicals formed,bond dissociation enthalpy (kcal/mol)
C-C,[CH2]N + [CH]1CCCC(c2ccccc2)O1,82.2
C-H,NCC1CCC[C](c2ccccc2)O1 + [H] (hydrogen atom),85.4
C-N,[NH2] (amino radical) + [CH2]C1CCCC(c2ccccc2)O1,87.5
C-H,N[CH]C1CCCC(c2ccccc2)O1 + [H] (hydrogen atom),92.7
C-H,NC[C]1CCCC(c2ccccc2)O1 + [H] (hydrogen atom),95.8
C-H,NCC1C[CH]CC(c2ccccc2)O1 + [H] (hydrogen atom),98.9
N-H,[NH]CC1CCCC(c2ccccc2)O1 + [H] (hydrogen atom),100.4
C-H,NCC1[CH]CCC(c2ccccc2)O1 + [H] (hydrogen atom),100.6
C-C,NCC1CCC[CH]O1 + [c]1ccccc1 (phenyl radical),100.7
C-H,NCC1CC[CH]C(c2ccccc2)O1 + [H] (hydrogen atom),100.9
C-H,NCC1CCCC(c2c[c]ccc2)O1 + [H] (hydrogen atom),112.4
C-H,NCC1CCCC(c2[c]cccc2)O1 + [H] (hydrogen atom),112.5
C-H,NCC1CCCC(c2cc[c]cc2)O1 + [H] (hydrogen atom),112.8